Conformers, computed (gas phase, atoms numbered as in the SMILES, hydrogens last, ±0.004 eV)

**COC(=O)CO/C=C\c1ccc(C(F)(F)F)cc1**

{"conformer": "1", "shape": "C1-O2-C3-O4 1°; O2-C3-C5-O6 -171°; C3-C5-O6-C7 -73°; C5-O6-C7-C8 -179°; C7-C8-C9-C10 176°", "energy_above_the_lowest_ev": 0.000}
{"conformer": "2", "shape": "C1-O2-C3-O4 0°; O2-C3-C5-O6 172°; C3-C5-O6-C7 72°; C5-O6-C7-C8 179°; C7-C8-C9-C10 -179°", "energy_above_the_lowest_ev": 0.001}
{"conformer": "3", "shape": "C1-O2-C3-O4 0°; O2-C3-C5-O6 -171°; C3-C5-O6-C7 -75°; C5-O6-C7-C8 179°; C7-C8-C9-C10 176°", "energy_above_the_lowest_ev": 0.001}
{"conformer": "4", "shape": "C1-O2-C3-O4 0°; O2-C3-C5-O6 170°; C3-C5-O6-C7 73°; C5-O6-C7-C8 179°; C7-C8-C9-C10 -179°", "energy_above_the_lowest_ev": 0.001}
{"conformer": "5", "shape": "C1-O2-C3-O4 0°; O2-C3-C5-O6 172°; C3-C5-O6-C7 73°; C5-O6-C7-C8 180°; C7-C8-C9-C10 3°", "energy_above_the_lowest_ev": 0.001}

**CC[C@H]1O[C@H](C#N)C[C@@H](C(F)(F)F)S1**

{"conformer": "1", "shape": "C1-C2-C3-O4 63°; C8-C9-C10-F11 58°; C2 on C3 equatorial; C6 on C5 axial; C10 on C9 equatorial", "energy_above_the_lowest_ev": 0.000}
{"conformer": "2", "shape": "C1-C2-C3-O4 174°; C8-C9-C10-F11 59°; C2 on C3 equatorial; C6 on C5 axial; C10 on C9 equatorial", "energy_above_the_lowest_ev": 0.011}
{"conformer": "3", "shape": "C1-C2-C3-O4 67°; C8-C9-C10-F11 -175°", "energy_above_the_lowest_ev": 0.164}
{"conformer": "4", "shape": "C1-C2-C3-O4 -53°; C8-C9-C10-F11 -175°", "energy_above_the_lowest_ev": 0.194}
{"conformer": "5", "shape": "C1-C2-C3-O4 175°; C8-C9-C10-F11 -173°", "energy_above_the_lowest_ev": 0.256}

**C[S@](=O)C1C=CC=CC=C1**

{"conformer": "1", "shape": "C1-S2-C4-C5 -63°", "energy_above_the_lowest_ev": 0.000}
{"conformer": "2", "shape": "C1-S2-C4-C5 67°", "energy_above_the_lowest_ev": 0.021}
{"conformer": "3", "shape": "C1-S2-C4-C5 -73°", "energy_above_the_lowest_ev": 0.043}
{"conformer": "4", "shape": "C1-S2-C4-C5 -76°", "energy_above_the_lowest_ev": 0.055}
{"conformer": "5", "shape": "C1-S2-C4-C5 -172°", "energy_above_the_lowest_ev": 0.108}

**CC(=O)N[C@H]1CCC[C@H]1S(N)(=O)=O**

{"conformer": "1", "shape": "C1-C2-N4-C5 176°; C2-N4-C5-C6 78°; C8-C9-S10-N11 176°; C9-S10-N11-H26 -112°; hydrogen bond N4-H···O12 2.05 Å", "energy_above_the_lowest_ev": 0.000}
{"conformer": "2", "shape": "C1-C2-N4-C5 166°; C2-N4-C5-C6 170°; C8-C9-S10-N11 -59°; C9-S10-N11-H26 -114°", "energy_above_the_lowest_ev": 0.005}
{"conformer": "3", "shape": "C1-C2-N4-C5 -179°; C2-N4-C5-C6 84°; C8-C9-S10-N11 -71°; C9-S10-N11-H26 123°; hydrogen bond N4-H···O12 2.07 Å", "energy_above_the_lowest_ev": 0.010}
{"conformer": "4", "shape": "C1-C2-N4-C5 173°; C2-N4-C5-C6 77°; C8-C9-S10-N11 -61°; C9-S10-N11-H26 -117°; hydrogen bond N4-H···O12 2.08 Å", "energy_above_the_lowest_ev": 0.011}
{"conformer": "5", "shape": "C1-C2-N4-C5 180°; C2-N4-C5-C6 83°; C8-C9-S10-N11 48°; C9-S10-N11-H26 -117°; hydrogen bond N4-H···O13 2.01 Å", "energy_above_the_lowest_ev": 0.056}

**CC(=O)N[C@H]1CCC[C@@H]1S(N)(=O)=O**

{"conformer": "1", "shape": "C1-C2-N4-C5 168°; C2-N4-C5-C6 149°; C8-C9-S10-N11 -69°; C9-S10-N11-H26 -87°; hydrogen bond N11-H···O3 2.00 Å", "energy_above_the_lowest_ev": 0.000}
{"conformer": "2", "shape": "C1-C2-N4-C5 -178°; C2-N4-C5-C6 136°; C8-C9-S10-N11 178°; C9-S10-N11-H26 81°; hydrogen bond N11-H···O3 2.01 Å", "energy_above_the_lowest_ev": 0.044}
{"conformer": "3", "shape": "C1-C2-N4-C5 -174°; C2-N4-C5-C6 -67°; C8-C9-S10-N11 68°; C9-S10-N11-H26 -122°", "energy_above_the_lowest_ev": 0.099}
{"conformer": "4", "shape": "C1-C2-N4-C5 -175°; C2-N4-C5-C6 -65°; C8-C9-S10-N11 -54°; C9-S10-N11-H26 111°", "energy_above_the_lowest_ev": 0.128}
{"conformer": "5", "shape": "C1-C2-N4-C5 -177°; C2-N4-C5-C6 -66°; C8-C9-S10-N11 -176°; C9-S10-N11-H26 -105°", "energy_above_the_lowest_ev": 0.139}

**C#CC/C=C/O[C@H](C=C)c1cccs1**

{"conformer": "1", "shape": "C2-C3-C4-C5 -1°; C4-C5-O6-C7 -2°; C5-O6-C7-C8 -163°; O6-C7-C8-C9 -134°; O6-C7-C10-C11 -143°", "energy_above_the_lowest_ev": 0.000}
{"conformer": "2", "shape": "C2-C3-C4-C5 122°; C4-C5-O6-C7 -1°; C5-O6-C7-C8 -163°; O6-C7-C8-C9 -133°; O6-C7-C10-C11 -143°", "energy_above_the_lowest_ev": 0.014}
{"conformer": "3", "shape": "C2-C3-C4-C5 -2°; C4-C5-O6-C7 -157°; C5-O6-C7-C8 -170°; O6-C7-C8-C9 -1°; O6-C7-C10-C11 -110°", "energy_above_the_lowest_ev": 0.025}
{"conformer": "4", "shape": "C2-C3-C4-C5 122°; C4-C5-O6-C7 0°; C5-O6-C7-C8 -167°; O6-C7-C8-C9 124°; O6-C7-C10-C11 -144°", "energy_above_the_lowest_ev": 0.026}
{"conformer": "5", "shape": "C2-C3-C4-C5 -1°; C4-C5-O6-C7 8°; C5-O6-C7-C8 -81°; O6-C7-C8-C9 -6°; O6-C7-C10-C11 -101°", "energy_above_the_lowest_ev": 0.036}